## Reaction energies, computed (gas phase, 298.15 K, ±2 to 6 kJ/mol)

| reaction | type | heat of reaction (kJ/mol) |
| --- | --- | --- |
| CCc1cccc2c1NCCC2NCc1cnon1 + nitric acid, O[N+](=O)[O-] = CCc1cc([N+](=O)[O-])cc2c1NCCC2NCc1cnon1 + water, O | nitration of the aromatic ring with nitric acid | -140 |
| CCc1cccc2c1NCCC2NCc1cnon1 + nitric acid, O[N+](=O)[O-] = CCc1ccc([N+](=O)[O-])c2c1NCCC2NCc1cnon1 + water, O | nitration of the aromatic ring with nitric acid | -129 |
| CCc1cccc2c1NCCC2NCc1cnon1 + chlorine, ClCl = ClCCc1cccc2c1NCCC2NCc1cnon1 + hydrogen chloride, Cl | chlorination of a saturated carbon | -124 |
| CCc1cccc2c1NCCC2NCc1cnon1 + chlorine, ClCl = CCc1cccc2c1NCCC2NCc1nonc1Cl + hydrogen chloride, Cl | chlorination of the aromatic ring | -103 |
| CCc1ccccc1C#CCC(=O)Nc1nnn[nH]1 + water, O = CCc1ccccc1C#CCC(=O)O + Nc1nnn[nH]1 | hydrolysis of the C(=O)-N bond | 32 |
| CCc1ccccc1C#CCC(=O)Nc1nnn[nH]1 + chlorine, ClCl = CCc1c(Cl)cccc1C#CCC(=O)Nc1nnn[nH]1 + hydrogen chloride, Cl | chlorination of the aromatic ring | -120 |
| CCc1ccccc1C#CCC(=O)Nc1nnn[nH]1 + nitric acid, O[N+](=O)[O-] = CCc1c(C#CCC(=O)Nc2nnn[nH]2)cccc1[N+](=O)[O-] + water, O | nitration of the aromatic ring with nitric acid | -99 |
| CCc1ccccc1C#CCC(=O)Nc1nnn[nH]1 + hydrogen, [H][H] = CCc1ccccc1C=CCC(=O)Nc1nnn[nH]1 | hydrogenation of the C#C bond to C=C | -154 |
| CCc1cccnc1NO + chlorine, ClCl = ONc1ncccc1CCCl + hydrogen chloride, Cl | chlorination of a saturated carbon | -121 |
| CCc1cccnc1NO + nitric acid, O[N+](=O)[O-] = CCc1ccc([N+](=O)[O-])nc1NO + water, O | nitration of the aromatic ring with nitric acid | -122 |
| CCc1cccnc1NO + nitric acid, O[N+](=O)[O-] = CCc1c([N+](=O)[O-])ccnc1NO + water, O | nitration of the aromatic ring with nitric acid | -109 |
| CCc1cccnc1NO + methane, C = ethane, CC + Cc1cccnc1NO | exchange of groups with methane | 8 |
| CCc1ccnc(OCc2noc(O)n2)n1 + chlorine, ClCl = CC(Cl)c1ccnc(OCc2noc(O)n2)n1 + hydrogen chloride, Cl | chlorination of a saturated carbon | -120 |
| CCc1ccnc(OCc2noc(O)n2)n1 + chlorine, ClCl = CCc1nc(OCc2noc(O)n2)ncc1Cl + hydrogen chloride, Cl | chlorination of the aromatic ring | -113 |
| CCc1ccnc(OCc2noc(O)n2)n1 + nitric acid, O[N+](=O)[O-] = CCc1nc(OCc2noc(O)n2)ncc1[N+](=O)[O-] + water, O | nitration of the aromatic ring with nitric acid | -105 |
| CCc1ccnc(OCc2noc(O)n2)n1 + methane, C = ethane, CC + Cc1ccnc(OCc2noc(O)n2)n1 | exchange of groups with methane | 14 |
| CCc1ccncc1C=CNc1nnnn1C(C)(C)C(C)C + water, O = CCc1ccncc1C(O)CNc1nnnn1C(C)(C)C(C)C | addition of water to the C=C bond | -25 |
| CCc1ccncc1C=CNc1nnnn1C(C)(C)C(C)C + methane, C = C=CNc1nnnn1C(C)(C)C(C)C + CCc1ccncc1C | exchange of groups with methane | 35 |
| CCc1ccncc1C=CNc1nnnn1C(C)(C)C(C)C + 1,3-butadiene, C=CC=C = CCc1ccncc1C1CC=CCC1Nc1nnnn1C(C)(C)C(C)C | Diels-Alder reaction with 1,3-butadiene | -159 |
| CCc1ccncc1C=CNc1nnnn1C(C)(C)C(C)C + hydrogen bromide, Br = CCc1ccncc1CC(Br)Nc1nnnn1C(C)(C)C(C)C | addition of hydrogen bromide to the C=C bond | -47 |
| CCc1ccncc1SCC1CCCCC2SSCCC(C)C2C1 + chlorine, ClCl = CC1CCSSC2CCCCC(CSc3cnccc3CCCl)CC12 + hydrogen chloride, Cl | chlorination of a saturated carbon | -110 |
| CCc1ccncc1SCC1CCCCC2SSCCC(C)C2C1 + nitric acid, O[N+](=O)[O-] = CCc1cc([N+](=O)[O-])ncc1SCC1CCCCC2SSCCC(C)C2C1 + water, O | nitration of the aromatic ring with nitric acid | -118 |
| CCc1ccncc1SCC1CCCCC2SSCCC(C)C2C1 + chlorine, ClCl = CCc1cc(Cl)ncc1SCC1CCCCC2SSCCC(C)C2C1 + hydrogen chloride, Cl | chlorination of the aromatic ring | -133 |
| CCc1ccncc1SCC1CCCCC2SSCCC(C)C2C1 + hydrogen peroxide, OO = CCc1ccncc1S(=O)CC1CCCCC2SSCCC(C)C2C1 + water, O | oxidation of the sulfur atom with hydrogen peroxide | -204 |
| CCc1ccnnc1 + methane, C = ethane, CC + Cc1ccnnc1 | exchange of groups with methane | 11 |
| CCc1ccnnc1 + nitric acid, O[N+](=O)[O-] = CCc1ccnnc1[N+](=O)[O-] + water, O | nitration of the aromatic ring with nitric acid | -105 |
| CCc1ccnnc1 + chlorine, ClCl = CCc1cnncc1Cl + hydrogen chloride, Cl | chlorination of the aromatic ring | -122 |
| CCc1ccnnc1 + chlorine, ClCl = ClCCc1ccnnc1 + hydrogen chloride, Cl | chlorination of a saturated carbon | -117 |
| CCc1ccnnc1C=NO + methane, C = ethane, CC + Cc1ccnnc1C=NO | exchange of groups with methane | 9 |
| CCc1ccnnc1C=NO + chlorine, ClCl = CCc1cc(Cl)nnc1C=NO + hydrogen chloride, Cl | chlorination of the aromatic ring | -117 |
| CCc1ccnnc1C=NO + chlorine, ClCl = CC(Cl)c1ccnnc1C=NO + hydrogen chloride, Cl | chlorination of a saturated carbon | -122 |
| CCc1ccnnc1C=NO + nitric acid, O[N+](=O)[O-] = CCc1cc([N+](=O)[O-])nnc1C=NO + water, O | nitration of the aromatic ring with nitric acid | -107 |
| CCc1ccoc1CN + nitric acid, O[N+](=O)[O-] = CCc1cc([N+](=O)[O-])oc1CN + water, O | nitration of the aromatic ring with nitric acid | -111 |
| CCc1ccoc1CN + chlorine, ClCl = CCc1cc(Cl)oc1CN + hydrogen chloride, Cl | chlorination of the aromatic ring | -113 |
| CCc1ccoc1CN + chlorine, ClCl = CCc1c(Cl)coc1CN + hydrogen chloride, Cl | chlorination of the aromatic ring | -115 |
| CCc1cnc(B(O)O)c(C#Cc2oc3c(c2C)NCC3)n1 + chlorine, ClCl = Cc1c(C#Cc2nc(CCCl)cnc2B(O)O)oc2c1NCC2 + hydrogen chloride, Cl | chlorination of a saturated carbon | -120 |
| CCc1cnc(B(O)O)c(C#Cc2oc3c(c2C)NCC3)n1 + chlorine, ClCl = CCc1nc(C#Cc2oc3c(c2C)NCC3)c(B(O)O)nc1Cl + hydrogen chloride, Cl | chlorination of the aromatic ring | -127 |
| CCc1cnc(B(O)O)c(C#Cc2oc3c(c2C)NCC3)n1 + methane, C = ethane, CC + Cc1cnc(B(O)O)c(C#Cc2oc3c(c2C)NCC3)n1 | exchange of groups with methane | 10 |
| CCc1cnc(B(O)O)c(C#Cc2oc3c(c2C)NCC3)n1 + chlorine, ClCl = Cc1c(C#Cc2nc(C(C)Cl)cnc2B(O)O)oc2c1NCC2 + hydrogen chloride, Cl | chlorination of a saturated carbon | -120 |
| CCc1cnc(C)nn1 + nitric acid, O[N+](=O)[O-] = CCc1nnc(C)nc1[N+](=O)[O-] + water, O | nitration of the aromatic ring with nitric acid | -103 |
| CCc1cnc(C)nn1 + chlorine, ClCl = CCc1nnc(C)nc1Cl + hydrogen chloride, Cl | chlorination of the aromatic ring | -130 |
| CCc1cnc(C)nn1 + chlorine, ClCl = CCc1cnc(CCl)nn1 + hydrogen chloride, Cl | chlorination of a saturated carbon | -103 |
| CCc1cnc(C)nn1 + methane, C = ethane, CC + Cc1cnc(C)nn1 | exchange of groups with methane | 11 |
| CCc1cnc(CC23CCC2SC(C)N3)nn1 + methane, C = ethane, CC + Cc1cnc(CC23CCC2SC(C)N3)nn1 | exchange of groups with methane | 11 |
| CCc1cnc(CC23CCC2SC(C)N3)nn1 + methane, C = CC1NC2(C)CCC2S1 + CCc1cnc(C)nn1 | exchange of groups with methane | 18 |
| CCc1cnc(CC23CCC2SC(C)N3)nn1 + nitric acid, O[N+](=O)[O-] = CCc1nnc(CC23CCC2SC(C)N3)nc1[N+](=O)[O-] + water, O | nitration of the aromatic ring with nitric acid | -100 |
| CCc1cnc(CC23CCC2SC(C)N3)nn1 + hydrogen, [H][H] = CCc1cnc(CC2NC(C)SC2CC)nn1 | opening of the four-membered ring with hydrogen | -114 |